Conformers of CC[C@@]12CCCCC[C@H]1[C@@H](C)C[C@@H](Br)[C@@H]2/C=N\O (computed, isolated molecules, atoms numbered as in the SMILES, hydrogens last, ±0.004 eV):

{"conformer": "1", "shape": "C1-C2-C3-C4 49°; C13-C15-C16-N17 140°; C16-N17-O18-H44 -176°", "delta_e_ev": 0.000}
{"conformer": "2", "shape": "C1-C2-C3-C4 55°; C13-C15-C16-N17 125°; C16-N17-O18-H44 -179°; C2 on C3 axial; C4 on C3 equatorial; C8 on C9 equatorial; C11 on C10 axial; Br14 on C13 axial; C16 on C15 axial", "delta_e_ev": 0.061}
{"conformer": "3", "shape": "C1-C2-C3-C4 -65°; C13-C15-C16-N17 143°; C16-N17-O18-H44 -176°", "delta_e_ev": 0.064}
{"conformer": "4", "shape": "C1-C2-C3-C4 52°; C13-C15-C16-N17 121°; C16-N17-O18-H44 -177°", "delta_e_ev": 0.099}
{"conformer": "5", "shape": "C1-C2-C3-C4 50°; C13-C15-C16-N17 -44°; C16-N17-O18-H44 177°", "delta_e_ev": 0.126}